**Vibrations (calculated, isolated molecules, harmonic)**

**CCc1cc2ccc(S)cc2o1, C10H10OS**

Harmonic vibrations (cm^-1): 58, 68, 75, 136, 173, 229, 234, 286, 318, 356, 402, 440, 476, 546, 610, 653, 692, 708, 756, 790, 802, 828, 838, 873, 921, 943, 955, 959, 996, 1079, 1090, 1098, 1148, 1163, 1215, 1267, 1275, 1304, 1331, 1365, 1376, 1416, 1460, 1484, 1506, 1506, 1515, 1620, 1652, 1661, 2714, 3045, 3048, 3099, 3126, 3134, 3186, 3202, 3208, 3257
Zero-point energy: 453 kJ/mol
Entropy at 298.15 K (vibrations below 60 cm^-1 counted as 60): 439.9 J/(mol K)
Rotational constants (GHz): 2.330, 0.409, 0.357

**CCc1ccc2cc(C(N)=O)oc2c1, C11H11NO2**

Harmonic vibrations (cm^-1): 34, 61, 75, 127, 133, 185, 217, 243, 268, 303, 333, 387, 407, 445, 500, 550, 564, 604, 623, 659, 677, 755, 760, 772, 792, 827, 837, 867, 878, 937, 961, 970, 996, 1079, 1092, 1094, 1110, 1146, 1164, 1215, 1268, 1274, 1300, 1338, 1358, 1370, 1400, 1413, 1464, 1496, 1504, 1513, 1530, 1607, 1628, 1648, 1670, 1760, 3038, 3044, 3085, 3119, 3120, 3174, 3196, 3202, 3273, 3613, 3755
Zero-point energy: 525 kJ/mol
Entropy at 298.15 K (vibrations below 60 cm^-1 counted as 60): 465.1 J/(mol K)
Rotational constants (GHz): 2.079, 0.338, 0.299

**CCc1ccc2cc(Cc3ccccc3)oc2c1, C17H16O**

Harmonic vibrations (cm^-1): 20, 24, 32, 50, 84, 138, 163, 217, 233, 248, 286, 334, 339, 379, 410, 428, 454, 479, 509, 579, 616, 620, 630, 657, 694, 712, 754, 763, 779, 793, 809, 837, 839, 852, 859, 880, 928, 944, 946, 963, 976, 987, 997, 1006, 1020, 1050, 1079, 1092, 1100, 1143, 1151, 1170, 1172, 1197, 1199, 1204, 1233, 1262, 1272, 1299, 1328, 1333, 1360, 1362, 1381, 1385, 1411, 1468, 1486, 1488, 1495, 1503, 1513, 1530, 1535, 1624, 1634, 1647, 1656, 1671, 3036, 3036, 3041, 3076, 3082, 3115, 3118, 3170, 3173, 3174, 3187, 3193, 3196, 3197, 3208, 3261
Zero-point energy: 741 kJ/mol
Entropy at 298.15 K (vibrations below 60 cm^-1 counted as 60): 517.8 J/(mol K)
Rotational constants (GHz): 1.475, 0.165, 0.159

**CCc1ccc2cc(Cl)oc2c1, C10H9ClO**

Harmonic vibrations (cm^-1): 28, 76, 138, 179, 233, 237, 294, 342, 365, 404, 449, 479, 539, 623, 635, 657, 754, 759, 791, 801, 835, 836, 881, 933, 957, 964, 996, 1079, 1091, 1113, 1143, 1160, 1211, 1268, 1274, 1296, 1334, 1362, 1380, 1412, 1462, 1496, 1504, 1513, 1530, 1591, 1632, 1672, 3037, 3044, 3085, 3118, 3120, 3174, 3197, 3200, 3276
Zero-point energy: 430 kJ/mol
Entropy at 298.15 K (vibrations below 60 cm^-1 counted as 60): 419.9 J/(mol K)
Rotational constants (GHz): 2.514, 0.395, 0.352

**CCc1ccc2cc(N(C)C)oc2c1, C12H15NO**

Harmonic vibrations (cm^-1): 28, 57, 76, 122, 152, 195, 217, 233, 243, 248, 304, 328, 357, 401, 418, 442, 487, 563, 576, 651, 661, 691, 739, 756, 767, 790, 830, 841, 877, 926, 945, 956, 993, 1010, 1078, 1084, 1091, 1129, 1142, 1152, 1170, 1180, 1217, 1249, 1271, 1285, 1295, 1336, 1362, 1390, 1400, 1411, 1447, 1468, 1476, 1494, 1496, 1503, 1505, 1510, 1512, 1524, 1529, 1631, 1656, 1672, 2982, 2991, 3035, 3040, 3080, 3095, 3106, 3114, 3117, 3141, 3166, 3169, 3191, 3195, 3272
Zero-point energy: 647 kJ/mol
Entropy at 298.15 K (vibrations below 60 cm^-1 counted as 60): 475.4 J/(mol K)
Rotational constants (GHz): 1.980, 0.341, 0.303

**CCc1ccc2cc(N)oc2c1, C10H11NO**

Harmonic vibrations (cm^-1): 31, 86, 156, 202, 220, 235, 265, 317, 362, 389, 436, 474, 502, 576, 629, 651, 685, 712, 747, 761, 769, 792, 830, 856, 878, 935, 957, 984, 1001, 1078, 1091, 1103, 1141, 1156, 1196, 1232, 1271, 1292, 1326, 1360, 1381, 1411, 1417, 1473, 1494, 1503, 1512, 1530, 1627, 1632, 1673, 1689, 3035, 3040, 3080, 3115, 3117, 3169, 3191, 3195, 3262, 3562, 3670
Zero-point energy: 499 kJ/mol
Entropy at 298.15 K (vibrations below 60 cm^-1 counted as 60): 419.0 J/(mol K)
Rotational constants (GHz): 2.604, 0.532, 0.461